Geometry and vibrations (calculated, isolated molecules, Å, at the energy minimum):

CSc1cc([S@@](C)=O)no1, C5H7NO2S2:

17
CSc1cc([S@@](C)=O)no1
C -0.658 3.404 0.214
S 0.979 2.885 0.752
C 0.880 1.225 0.269
C -0.081 0.468 -0.332
C 0.537 -0.803 -0.403
S -0.206 -2.236 -1.176
C 0.082 -3.339 0.211
O -1.653 -1.942 -1.237
N 1.745 -0.826 0.092
O 1.973 0.486 0.531
H -0.734 4.458 0.466
H -0.765 3.281 -0.860
H -1.429 2.849 0.742
H -1.068 0.731 -0.663
H -0.283 -4.319 -0.084
H 1.152 -3.364 0.410
H -0.469 -2.960 1.068

Frequencies (harmonic, cm-1): 25, 70, 106, 111, 192, 203, 226, 243, 298, 326, 366, 406, 450, 562, 644, 686, 695, 742, 793, 914, 955, 974, 977, 985, 991, 1006, 1084, 1125, 1218, 1332, 1359, 1382, 1452, 1461, 1470, 1476, 1492, 1559, 3047, 3055, 3151, 3160, 3161, 3163, 3296
Zero-point energy: 74.9 kcal/mol
Entropy at 298.15 K (vibrations below 60 cm^-1 counted as 60): 435.1 J/(mol K)
Rotational constants (GHz): 2.401, 0.519, 0.445

CSc1cc([SiH3])on1, C4H7NOSSi:

15
CSc1cc([SiH3])on1
C 1.146 2.263 -2.258
S 0.191 2.448 -0.743
C 0.076 0.781 -0.265
C -0.587 0.295 0.901
C -0.410 -1.050 0.847
Si -0.947 -2.438 1.971
O 0.303 -1.364 -0.260
N 0.607 -0.193 -0.963
H 2.111 1.817 -2.042
H 1.275 3.267 -2.652
H 0.606 1.647 -2.970
H -1.106 0.866 1.649
H 0.237 -3.138 2.496
H -1.794 -3.381 1.223
H -1.708 -1.818 3.068

Frequencies (harmonic, cm-1): 61, 84, 126, 133, 179, 212, 289, 326, 426, 541, 574, 658, 662, 722, 738, 815, 915, 930, 954, 968, 978, 985, 990, 1009, 1095, 1204, 1356, 1366, 1446, 1467, 1486, 1580, 2273, 2281, 2282, 3063, 3164, 3165, 3273
Zero-point energy: 64.0 kcal/mol
Entropy at 298.15 K (vibrations below 60 cm^-1 counted as 60): 401.4 J/(mol K)
Rotational constants (GHz): 5.288, 0.673, 0.603

C[Si](C)(C)c1cc(-c2ccco2)no1, C10H13NO2Si:

27
C[Si](C)(C)c1cc(-c2ccco2)no1
C -0.232 -2.163 -2.336
Si -1.527 -1.465 -1.195
C -2.279 -2.783 -0.118
C -2.846 -0.547 -2.135
C -0.644 -0.237 -0.083
C 0.648 0.179 0.017
C 0.633 1.129 1.077
C 1.746 1.888 1.605
C 1.860 2.816 2.592
C 3.238 3.191 2.626
C 3.851 2.463 1.661
O 2.958 1.661 1.024
N -0.571 1.276 1.578
O -1.382 0.416 0.850
H 0.226 -1.379 -2.939
H -0.675 -2.891 -3.018
H 0.557 -2.667 -1.778
H -2.846 -3.498 -0.717
H -2.958 -2.341 0.612
H -1.511 -3.332 0.426
H -2.410 0.221 -2.774
H -3.537 -0.059 -1.447
H -3.421 -1.227 -2.765
H 1.493 -0.133 -0.568
H 1.056 3.177 3.208
H 3.707 3.904 3.280
H 4.866 2.400 1.315

Frequencies (harmonic, cm-1): 20, 39, 63, 70, 122, 132, 148, 163, 167, 180, 193, 196, 259, 288, 331, 369, 452, 493, 606, 638, 641, 654, 683, 710, 713, 718, 751, 773, 780, 827, 836, 869, 870, 872, 888, 899, 904, 942, 987, 993, 1031, 1083, 1104, 1148, 1191, 1247, 1263, 1292, 1292, 1299, 1400, 1410, 1456, 1460, 1461, 1469, 1470, 1478, 1483, 1544, 1590, 1661, 3031, 3032, 3032, 3114, 3115, 3117, 3118, 3120, 3121, 3263, 3276, 3278, 3294
Zero-point energy: 131.5 kcal/mol
Entropy at 298.15 K (vibrations below 60 cm^-1 counted as 60): 521.4 J/(mol K)
Rotational constants (GHz): 1.665, 0.274, 0.254

C[Si](C)(C)c1cc(CO)on1, C7H13NO2Si:

24
C[Si](C)(C)c1cc(CO)on1
C 1.317 -1.550 -1.774
Si 0.085 -0.156 -1.645
C 0.906 1.462 -2.078
C -1.409 -0.468 -2.705
C -0.467 -0.049 0.148
C 0.307 0.176 1.331
C -0.606 0.154 2.328
C -0.505 0.318 3.802
O 0.859 0.536 4.109
O -1.836 -0.062 1.841
N -1.738 -0.192 0.442
H 1.709 -1.630 -2.789
H 2.162 -1.392 -1.102
H 0.858 -2.504 -1.514
H 1.742 1.671 -1.409
H 1.292 1.442 -3.098
H 0.200 2.290 -2.000
H -2.141 0.330 -2.587
H -1.893 -1.404 -2.428
H -1.130 -0.525 -3.758
H 1.366 0.330 1.428
H -0.888 -0.582 4.289
H -1.127 1.162 4.112
H 0.937 0.644 5.058

Frequencies (harmonic, cm-1): 13, 64, 76, 81, 140, 160, 162, 170, 171, 193, 207, 209, 227, 310, 332, 386, 468, 630, 640, 670, 680, 708, 711, 713, 776, 778, 820, 855, 868, 870, 886, 985, 1021, 1049, 1099, 1118, 1228, 1259, 1265, 1290, 1292, 1299, 1388, 1445, 1455, 1458, 1460, 1467, 1470, 1477, 1483, 1520, 1644, 3017, 3028, 3029, 3034, 3053, 3110, 3112, 3116, 3117, 3118, 3126, 3283, 3866
Zero-point energy: 120.3 kcal/mol
Entropy at 298.15 K (vibrations below 60 cm^-1 counted as 60): 496.8 J/(mol K)
Rotational constants (GHz): 1.853, 0.493, 0.445